A distorted molecule, calculated positions (Å) and forces (eV/Å, ±0.009). Atoms in the order of the SMILES, hydrogens last

C=C[C@@H](Cl)O/C=C\[SiH3]:

Energy above the relaxed shape: 5.54 eV

atom  x (Å)  y (Å)  z (Å)  Fx (eV/Å)  Fy (eV/Å)  Fz (eV/Å)
C1    0.40   2.22   1.07   4.05       7.27       -0.73
C2    -0.10  1.49   1.94   -2.68      -6.20      2.22
C3    -0.47  0.03   1.52   -1.27      1.95       2.33
Cl4   -2.30  -0.06  1.89   0.08       -0.12      0.00
O5    -0.34  -0.14  0.14   0.87       -2.97      3.00
C6    -0.37  -1.60  -0.09  10.51      17.92      -23.66
C7    0.01   -1.81  -1.38  -2.56      -3.96      3.56
Si8   0.76   -0.63  -2.41  -1.40      0.37       -5.80
H9    0.81   1.99   0.14   -0.12      -0.44      -1.29
H10   0.75   3.24   1.55   -0.75      -1.70      -1.64
H11   -0.28  1.76   2.95   -0.25      0.08       0.36
H12   -0.14  -0.67  2.40   0.21       0.55       -2.62
H13   -0.65  -2.01  0.51   -10.01     -14.61     20.82
H14   -0.34  -2.81  -1.67  0.85       0.11       -0.40
H15   -0.31  0.37   -2.96  0.86       -0.85      0.40
H16   1.64   0.15   -1.74  2.19       1.39       1.29
H17   1.33   -1.44  -3.79  -0.57      1.23       2.16

Bond to hydrogen, length, relaxed length, force on H away from its neighbour:
C1–H9 1.04 1.07 1.20
C1–H10 1.18 1.08 -2.36
C2–H11 1.06 1.09 0.41
C3–H12 1.17 1.09 -2.24
C6–H13 0.78 1.09 27.33
C7–H14 1.10 1.08 -0.27
Si8–H15 1.56 1.47 -1.27
Si8–H16 1.35 1.48 2.86
Si8–H17 1.70 1.47 -2.53